Enthalpies of homolysis (calculated, isolated molecules, 298.15 K, machine-learned potential, ±0.5 kcal/mol)

**CSCCCCS**

bond: radicals formed; enthalpy of homolysis (kcal/mol)
C-H: CSC[CH]CCS + hydrogen atom ([H]); 98.2
C-H: CSCC[CH]CS + hydrogen atom ([H]); 97.1
C-H: CSCCC[CH]S + hydrogen atom ([H]); 93.8
C-H: [CH2]SCCCCS + hydrogen atom ([H]); 93.5
C-H: CS[CH]CCCS + hydrogen atom ([H]); 93.1
C-C: [CH2]CSC + [CH2]CS; 87.6
S-H: CSCCCC[S] + hydrogen atom ([H]); 86.9
C-C: [CH2]CCSC + [CH2]S; 83.5
C-C: [CH2]SC + [CH2]CCS; 81.7
C-S: [CH2]CCCSC + sulfanyl radical ([SH]); 75.1
C-S: methyl radical ([CH3]) + [S]CCCCS; 73.5
C-S: C[S] + [CH2]CCCS; 73.0

**CSCCCCSC**

C-H: CSC[CH]CCSC + hydrogen atom ([H]); 96.6
C-H: [CH2]SCCCCSC + hydrogen atom ([H]); 93.7
C-H: CS[CH]CCCSC + hydrogen atom ([H]); 93.2
C-C: [CH2]CSC + [CH2]CSC; 88.3
C-C: [CH2]SC + [CH2]CCSC; 82.5
C-S: C[S] + [CH2]CCCSC; 73.9
C-S: methyl radical ([CH3]) + CSCCCC[S]; 73.9

**FC(F)(F)CCCCS**

C-F: fluorine atom ([F]) + F[C](F)CCCCS; 127.8
C-H: FC(F)(F)[CH]CCCS + hydrogen atom ([H]); 102.0
C-C: F[C](F)F + [CH2]CCCS; 101.4
C-H: FC(F)(F)C[CH]CCS + hydrogen atom ([H]); 99.4
C-H: FC(F)(F)CC[CH]CS + hydrogen atom ([H]); 97.9
C-H: FC(F)(F)CCC[CH]S + hydrogen atom ([H]); 93.9
C-C: [CH2]C(F)(F)F + [CH2]CCS; 92.7
C-C: [CH2]CC(F)(F)F + [CH2]CS; 89.0
S-H: FC(F)(F)CCCC[S] + hydrogen atom ([H]); 86.9
C-C: [CH2]CCC(F)(F)F + [CH2]S; 83.2
C-S: [CH2]CCCC(F)(F)F + sulfanyl radical ([SH]); 74.4

**NC(=O)CCCCBr**

N-H: [NH]C(=O)CCCCBr + hydrogen atom ([H]); 112.2
C-H: NC(=O)C[CH]CCBr + hydrogen atom ([H]); 99.2
C-N: amino radical ([NH2]) + O=[C]CCCCBr; 99.0
C-H: NC(=O)CCC[CH]Br + hydrogen atom ([H]); 98.4
C-H: NC(=O)CC[CH]CBr + hydrogen atom ([H]); 96.2
C-H: NC(=O)[CH]CCCBr + hydrogen atom ([H]); 94.5
C-C: [CH2]CCC(N)=O + [CH2]Br; 90.6
C-C: [CH2]CC(N)=O + [CH2]CBr; 88.1
C-C: N[C]=O + [CH2]CCCBr; 87.8
C-C: [CH2]C(N)=O + [CH2]CCBr; 87.1
C-Br: [CH2]CCCC(N)=O + bromine atom ([Br]); 72.0